## Enthalpies of homolysis (calculated, isolated molecules, 298.15 K, machine-learned potential, ±0.5 kcal/mol)

### [N-]=[N+]=Nc1cccc(C[N+](=O)[O-])c1

bond,radicals formed,enthalpy of homolysis (kcal/mol)
C-N,[CH2]c1cccc(N=[N+]=[N-])c1 + O=[N+][O-],47.8
C-N,[N]=[N+]=[N-] + O=[N+]([O-])Cc1c[c]ccc1,88.3
C-H,[N-]=[N+]=Nc1cccc([CH][N+](=O)[O-])c1 + [H] (hydrogen atom),88.5
C-C,[N-]=[N+]=Nc1c[c]ccc1 + [CH2][N+](=O)[O-],102.1
C-H,[N-]=[N+]=Nc1c[c]cc(C[N+](=O)[O-])c1 + [H] (hydrogen atom),113.3
C-H,[N-]=[N+]=Nc1[c]ccc(C[N+](=O)[O-])c1 + [H] (hydrogen atom),114.1
C-H,[N-]=[N+]=Nc1cc[c]c(C[N+](=O)[O-])c1 + [H] (hydrogen atom),114.3
C-H,[N-]=[N+]=Nc1[c]c(C[N+](=O)[O-])ccc1 + [H] (hydrogen atom),114.5

### C=CC(OC(F)(F)F)SC=CC1CO1

bond,radicals formed,enthalpy of homolysis (kcal/mol)
C-S,C=C[CH]OC(F)(F)F + [S]C=CC1CO1,50.2
C-O,C=C[CH]SC=CC1CO1 + [O]C(F)(F)F,79.0
C-H,C=C[C](OC(F)(F)F)SC=CC1CO1 + [H] (hydrogen atom),85.1
C-S,C=CC([S])OC(F)(F)F + [CH]=CC1CO1,87.5
C-H,C=CC(OC(F)(F)F)SC=C[C]1CO1 + [H] (hydrogen atom),91.7
C-C,[CH]=C (vinyl radical) + FC(F)(F)O[CH]SC=CC1CO1,96.5
C-O,C=CC([O])SC=CC1CO1 + F[C](F)F,98.4
C-H,C=CC(OC(F)(F)F)SC=CC1[CH]O1 + [H] (hydrogen atom),103.8
C-H,C=CC(OC(F)(F)F)S[C]=CC1CO1 + [H] (hydrogen atom),105.7
C-C,[CH]=CSC(C=C)OC(F)(F)F + [CH]1CO1,108.2
C-H,C=CC(OC(F)(F)F)SC=[C]C1CO1 + [H] (hydrogen atom),110.7
C-H,C=[C]C(OC(F)(F)F)SC=CC1CO1 + [H] (hydrogen atom),110.8
C-H,[CH]=CC(OC(F)(F)F)SC=CC1CO1 + [H] (hydrogen atom),112.4
C-F,C=CC(O[C](F)F)SC=CC1CO1 + [F] (fluorine atom),128.6

### C=CC(CCl)CC(C=C)c1ccc(N)cc1

bond,radicals formed,enthalpy of homolysis (kcal/mol)
C-C,[CH2]C(C=C)CCl + C=C[CH]c1ccc(N)cc1,68.2
C-C,C=C[CH]CC(C=C)c1ccc(N)cc1 + [CH2]Cl,74.8
C-C,C=C[CH]CCl + [CH2]C(C=C)c1ccc(N)cc1,77.0
C-H,C=C[C](CC(C=C)CCl)c1ccc(N)cc1 + [H] (hydrogen atom),80.6
C-H,C=C[C](CCl)CC(C=C)c1ccc(N)cc1 + [H] (hydrogen atom),82.4
C-Cl,[CH2]C(C=C)CC(C=C)c1ccc(N)cc1 + [Cl] (chlorine atom),85.5
C-C,C=CC(CCl)C[CH]c1ccc(N)cc1 + [CH]=C (vinyl radical),87.3
C-C,C=C[CH]CC(C=C)CCl + Nc1cc[c]cc1,88.8
N-H,C=CC(CCl)CC(C=C)c1ccc([NH])cc1 + [H] (hydrogen atom),90.2
C-H,C=CC([CH]Cl)CC(C=C)c1ccc(N)cc1 + [H] (hydrogen atom),98.2
C-C,[CH]=C (vinyl radical) + C=CC(C[CH]CCl)c1ccc(N)cc1,98.5
C-H,C=CC([CH]C(C=C)c1ccc(N)cc1)CCl + [H] (hydrogen atom),99.6
C-N,C=CC(CCl)CC(C=C)c1cc[c]cc1 + [NH2] (amino radical),104.1
C-H,C=[C]C(CCl)CC(C=C)c1ccc(N)cc1 + [H] (hydrogen atom),108.1
C-H,C=[C]C(CC(C=C)CCl)c1ccc(N)cc1 + [H] (hydrogen atom),108.3
C-H,[CH]=CC(CC(C=C)CCl)c1ccc(N)cc1 + [H] (hydrogen atom),111.1
C-H,[CH]=CC(CCl)CC(C=C)c1ccc(N)cc1 + [H] (hydrogen atom),111.8
C-H,C=CC(CCl)CC(C=C)c1[c]cc(N)cc1 + [H] (hydrogen atom),112.0
C-H,C=CC(CCl)CC(C=C)c1c[c]c(N)cc1 + [H] (hydrogen atom),113.1

### N#Cc1cocc1C(=O)O

bond,radicals formed,enthalpy of homolysis (kcal/mol)
C-O,N#Cc1cocc1[C]=O + [OH] (hydroxyl radical),109.7
O-H,N#Cc1cocc1C([O])=O + [H] (hydrogen atom),111.6
C-C,N#Cc1[c]coc1 + O=[C]O,112.8
C-H,N#Cc1[c]occ1C(=O)O + [H] (hydrogen atom),121.8
C-H,N#Cc1co[c]c1C(=O)O + [H] (hydrogen atom),122.1
C-C,[C]#N + O=C(O)c1[c]coc1,139.0

### CSc1nccs1

bond,radicals formed,enthalpy of homolysis (kcal/mol)
C-S,[CH3] (methyl radical) + [S]c1nccs1,68.0
C-S,C[S] + [c]1nccs1,87.0
C-H,[CH2]Sc1nccs1 + [H] (hydrogen atom),95.5
C-H,CSc1n[c]cs1 + [H] (hydrogen atom),114.3
C-H,CSc1nc[c]s1 + [H] (hydrogen atom),118.6

### C[Si](C)(C)C1CC(=O)NC1=O

bond,radicals formed,enthalpy of homolysis (kcal/mol)
C-Si,C[Si](C)C + O=C1[CH]CC(=O)N1,87.6
C-H,C[Si](C)(C)C1[CH]C(=O)NC1=O + [H] (hydrogen atom),91.7
C-H,C[Si](C)(C)[C]1CC(=O)NC1=O + [H] (hydrogen atom),92.1
C-Si,[CH3] (methyl radical) + C[Si](C)C1CC(=O)NC1=O,93.0
C-H,[CH2][Si](C)(C)C1CC(=O)NC1=O + [H] (hydrogen atom),101.4
N-H,C[Si](C)(C)C1CC(=O)[N]C1=O + [H] (hydrogen atom),122.5

### COC(O)CNC(C)=O

bond,radicals formed,enthalpy of homolysis (kcal/mol)
C-O,[CH3] (methyl radical) + CC(=O)NCC([O])O,84.9
C-C,CO[CH]O + [CH2]NC(C)=O,85.8
C-O,C[O] (methoxy radical) + CC(=O)NC[CH]O,88.9
C-C,COC(O)CN[C]=O + [CH3] (methyl radical),90.0
C-H,CO[C](O)CNC(C)=O + [H] (hydrogen atom),95.0
C-H,[CH2]OC(O)CNC(C)=O + [H] (hydrogen atom),97.0
C-H,COC(O)[CH]NC(C)=O + [H] (hydrogen atom),97.5
C-N,COC(O)C[NH] + C[C]=O (acetyl radical),97.9
C-H,[CH2]C(=O)NCC(O)OC + [H] (hydrogen atom),98.5
C-N,[CH2]C(O)OC + CC([NH])=O,99.6
C-O,CO[CH]CNC(C)=O + [OH] (hydroxyl radical),101.8
O-H,COC([O])CNC(C)=O + [H] (hydrogen atom),107.4
N-H,COC(O)C[N]C(C)=O + [H] (hydrogen atom),109.1